# Computed conformers (gas phase, atoms numbered as in the SMILES, hydrogens last, from a machine-learned potential, ±0.004 eV)

## CS/C(=N\O)[C@H]1CCNC[C@H](N)[C@@]1(/C=N\O)/C=N/[C@H]1CN1

conformer: shape, relative energy (eV)
1: C1-S2-C3-N4 38°; C3-N4-O5-H25 176°; S2-C3-C6-C7 82°; C10-C11-N12-H35 99°; C11-C13-C14-N15 74°; hydrogen bond N12-H···N9 2.23 Å, 0.000
2: C1-S2-C3-N4 55°; C3-N4-O5-H25 179°; S2-C3-C6-C7 -47°; C10-C11-N12-H35 59°; C11-C13-C14-N15 -61°, 0.060
3: C1-S2-C3-N4 -107°; C3-N4-O5-H25 0°; S2-C3-C6-C7 78°; C10-C11-N12-H35 175°; C11-C13-C14-N15 -60°, 0.093
4: C1-S2-C3-N4 -37°; C3-N4-O5-H25 177°; S2-C3-C6-C7 151°; C10-C11-N12-H35 28°; C11-C13-C14-N15 78°; hydrogen bond O16-H···N12 1.75 Å, 0.125
5: C1-S2-C3-N4 -82°; C3-N4-O5-H25 -8°; S2-C3-C6-C7 77°; C10-C11-N12-H35 99°; C11-C13-C14-N15 -77°; hydrogen bond N12-H···N9 2.15 Å; hydrogen bond O16-H···N12 1.71 Å, 0.211

## C[C@H]1OCN[C@](CC(=O)C2C[C@@H]3CC[C@H]3C2)(C(F)F)[C@@H]1S

1: N5-C6-C7-C8 64°; C6-C7-C8-O9 -21°; C7-C8-C10-C11 167°; N5-C6-C17-F18 -64°; C6-C20-S21-H44 150°; C1 on C2 equatorial; C7 on C6 equatorial; C17 on C6 axial; S21 on C20 equatorial; hydrogen bond N5-H···O9 2.11 Å, 0.000
2: N5-C6-C7-C8 57°; C6-C7-C8-O9 34°; C7-C8-C10-C11 -158°; N5-C6-C17-F18 56°; C6-C20-S21-H44 -67°, 0.123
3: N5-C6-C7-C8 62°; C6-C7-C8-O9 79°; C7-C8-C10-C11 -69°; N5-C6-C17-F18 -65°; C6-C20-S21-H44 86°, 0.150
4: N5-C6-C7-C8 -48°; C6-C7-C8-O9 36°; C7-C8-C10-C11 73°; N5-C6-C17-F18 67°; C6-C20-S21-H44 -60°; hydrogen bond N5-H···O9 1.99 Å, 0.185
5: N5-C6-C7-C8 -60°; C6-C7-C8-O9 42°; C7-C8-C10-C11 -46°; N5-C6-C17-F18 -70°; C6-C20-S21-H44 130°; C1 on C2 equatorial; C7 on C6 equatorial; C17 on C6 axial; S21 on C20 equatorial; hydrogen bond N5-H···O9 2.12 Å, 0.229